# Isomers, computed (gas phase, 298.15 K, ±0.19 kcal/mol)

## C8H11N

| isomer | enthalpy above the lowest of these (kcal/mol) |
| --- | --- |
| C#CC[C@H]1N[C@@H]1CC=C | 0.0 |
| C#CC[C@H]1N[C@H]1CC=C | 1.0 |

## C6H14OSSi

| isomer | enthalpy above the lowest of these (kcal/mol) |
| --- | --- |
| C[S@](=O)/C=C/[Si](C)(C)C | 0.0 |
| C[S@](=O)/C=C\[Si](C)(C)C | 2.0 |

## C5H7NO2S

| isomer | enthalpy above the lowest of these (kcal/mol) |
| --- | --- |
| C[S@](=O)[C@H](C#N)CC=O | 0.0 |
| C[S@](=O)[C@@H](C#N)CC=O | 0.3 |